## Acidities of O=CC(CCO)CC1CCC1 (computed, isolated molecules, 298.15 K, machine-learned potential, ±0.5 kcal/mol)

ion formed,atom,deprotonation enthalpy (kcal/mol)
O=C[C-](CCO)CC1CCC1,C,349.6
O=CC(CC[O-])CC1CCC1,O,365.1